One bond to hydrogen stretched or pressed, calculated positions (Å) and forces (eV/Å, ±0.009). Atoms in the order of the SMILES, hydrogens last

molecule                       bond     relaxed length (Å)  length (Å)  force on H, away from its neighbour (eV/Å)  energy above the relaxed shape (eV)
OB(O)C[SiH2]OC(F)(F)F          Si5–H15  1.467               1.292       5.021                                       0.386
CC#C/C=N/C(C)=O                C7–H14   1.085               1.300       -4.110                                      0.542
O/N=C(\CCl)CCF                 C4–H10   1.081               1.405       -4.752                                      1.041
CC#C/C(C)=N/C                  C1–H9    1.089               1.001       3.722                                       0.148
C=COCC(F)F                     C4–H12   1.093               0.962       6.256                                       0.359
CC(C)[C@@H]1CC[C@@H](P(C)C)C1  C3–H16   1.090               0.960       6.320                                       0.362

OB(O)C[SiH2]OC(F)(F)F:

16
positions, forces
O 1.563 -0.587 1.463 0.000 0.009 -0.059
B 1.450 -0.938 0.147 0.000 0.060 0.027
O 1.590 -2.215 -0.321 -0.008 -0.011 -0.013
C 1.098 0.187 -0.884 0.020 0.042 0.054
Si -0.704 0.223 -1.291 1.427 3.977 2.398
O -1.621 0.148 0.115 -0.037 0.035 0.061
C -1.855 1.152 0.949 0.041 -0.041 -0.008
F -0.812 1.994 1.038 0.008 0.012 0.006
F -2.905 1.883 0.567 -0.034 0.008 0.004
F -2.107 0.692 2.168 -0.011 0.008 -0.004
H 1.737 -1.307 2.069 0.000 -0.028 0.024
H 1.776 -2.878 0.344 0.002 -0.012 0.010
H 1.381 1.166 -0.499 0.030 -0.004 -0.002
H 1.622 0.013 -1.827 0.005 -0.004 -0.018
H -1.078 -0.834 -1.932 -1.457 -4.110 -2.489
H -1.085 1.444 -2.018 0.012 0.056 0.010

CC#C/C=N/C(C)=O:

15
positions, forces
C 3.834 0.609 -0.406 -0.001 0.016 0.009
C 2.448 0.179 -0.282 0.023 0.000 0.003
C 1.293 -0.162 -0.189 -0.027 -0.007 -0.007
C -0.040 -0.649 -0.070 0.043 -0.012 0.003
N -1.055 0.115 -0.211 -0.098 0.065 0.032
C -2.314 -0.546 -0.115 -0.165 -0.219 -0.028
C -3.337 0.248 0.640 -2.995 -1.890 0.311
O -2.530 -1.611 -0.642 0.052 0.034 -0.005
H 3.908 1.693 -0.339 -0.004 -0.002 -0.001
H 4.240 0.296 -1.366 0.001 -0.003 -0.010
H 4.443 0.170 0.381 0.001 -0.004 0.003
H -0.162 -1.712 0.142 -0.009 -0.018 0.005
H -3.538 1.170 0.095 -0.154 -0.079 0.008
H -4.429 -0.446 0.767 3.450 2.196 -0.405
H -2.944 0.530 1.614 -0.118 -0.078 0.083

O/N=C(\CCl)CCF:

15
positions, forces
O -1.262 -1.300 1.988 -0.123 -0.078 -0.043
N -1.190 -1.037 0.615 0.009 0.002 0.052
C -0.097 -0.463 0.282 -0.071 -0.089 0.348
C 1.004 -0.119 1.233 -0.942 -0.505 3.871
Cl 2.376 -1.245 0.969 -0.151 0.096 0.080
C 0.059 -0.132 -1.173 0.048 0.038 -0.016
C -0.321 1.297 -1.494 -0.041 0.005 0.018
F 0.511 2.180 -0.812 0.015 -0.002 0.010
H -2.106 -1.749 2.062 -0.031 -0.008 -0.016
H 0.603 -0.256 2.573 1.306 0.565 -4.535
H 1.379 0.880 1.036 -0.038 -0.008 0.239
H 1.091 -0.311 -1.478 0.006 -0.007 -0.008
H -0.588 -0.788 -1.754 -0.004 -0.008 0.019
H -0.209 1.500 -2.557 0.004 0.003 -0.019
H -1.343 1.509 -1.184 0.014 -0.003 -0.001

CC#C/C(C)=N/C:

16
positions, forces
C -1.780 2.402 -1.966 -1.954 -0.927 2.762
C -1.079 1.411 -1.158 -0.011 -0.067 0.089
C -0.536 0.577 -0.472 -0.012 0.022 -0.014
C 0.184 -0.385 0.317 0.009 0.007 -0.017
C 1.690 -0.336 0.235 0.025 0.011 -0.007
N -0.485 -1.210 1.029 -0.014 -0.011 0.003
C 0.275 -2.170 1.812 0.003 0.022 -0.001
H -2.725 2.001 -2.327 -0.038 -0.008 0.060
H -1.228 2.674 -2.756 2.057 1.005 -2.935
H -1.991 3.292 -1.375 -0.049 -0.027 0.046
H 2.083 -1.292 -0.114 -0.008 -0.001 0.005
H 2.116 -0.150 1.221 0.001 -0.005 0.003
H 2.018 0.446 -0.442 -0.007 -0.005 0.003
H -0.417 -2.796 2.367 -0.003 -0.009 0.009
H 0.941 -1.674 2.523 -0.005 -0.008 -0.008
H 0.887 -2.813 1.175 0.005 0.000 -0.001

C=COCC(F)F:

13
positions, forces
C -0.340 1.574 -1.535 0.010 -0.008 0.002
C -0.556 0.260 -1.577 0.005 -0.012 0.046
O -0.302 -0.648 -0.600 -0.031 -0.094 -0.173
C 0.241 -0.128 0.590 3.734 -3.940 -2.387
C 0.414 -1.289 1.531 0.120 -0.083 -0.091
F 1.083 -0.854 2.630 -0.005 0.011 0.022
F -0.791 -1.745 1.942 -0.029 0.019 0.012
H 0.078 2.083 -0.681 -0.009 -0.002 -0.002
H -0.597 2.161 -2.400 0.001 0.008 -0.001
H -0.975 -0.231 -2.442 -0.001 0.001 -0.002
H 1.214 0.334 0.408 0.060 -0.084 -0.020
H -0.349 0.517 0.991 -3.856 4.198 2.577
H 0.961 -2.120 1.090 0.001 -0.013 0.017

CC(C)[C@@H]1CC[C@@H](P(C)C)C1:

32
positions, forces
C 1.830 -1.320 2.430 0.000 0.046 0.025
C 1.098 0.013 2.320 -0.033 0.063 -0.120
C 1.900 1.108 3.014 -1.163 1.513 -5.676
C 0.812 0.365 0.864 -0.017 -0.059 0.001
C 0.041 1.668 0.646 0.025 0.022 0.011
C -0.432 1.554 -0.800 0.010 -0.009 0.007
C -0.874 0.085 -0.932 -0.005 0.005 0.008
P -0.615 -0.576 -2.628 0.010 -0.009 -0.014
C -1.875 0.404 -3.538 -0.014 0.008 -0.006
C -1.542 -2.157 -2.483 -0.037 0.014 -0.001
C -0.043 -0.684 0.127 -0.011 0.011 -0.002
H 1.256 -2.135 1.993 -0.013 -0.021 -0.007
H 2.029 -1.570 3.472 0.009 -0.009 0.011
H 2.789 -1.267 1.910 0.019 -0.005 -0.010
H 0.130 -0.081 2.828 0.007 -0.001 -0.002
H 2.085 0.869 3.925 1.205 -1.599 5.995
H 1.370 2.060 3.018 -0.010 0.013 -0.107
H 2.855 1.255 2.507 -0.003 0.040 -0.109
H 1.773 0.454 0.343 0.003 0.008 0.003
H -0.818 1.701 1.323 -0.002 -0.003 -0.006
H 0.643 2.559 0.825 -0.010 -0.015 -0.005
H -1.228 2.253 -1.053 -0.015 0.006 -0.004
H 0.409 1.754 -1.470 -0.006 -0.003 0.003
H -1.939 0.009 -0.689 0.004 0.000 -0.004
H -1.555 1.443 -3.611 0.001 -0.012 0.002
H -1.976 0.013 -4.550 0.000 0.006 0.009
H -2.849 0.366 -3.045 0.012 0.001 -0.005
H -2.548 -2.000 -2.086 0.024 -0.004 -0.009
H -1.005 -2.841 -1.828 0.006 -0.009 0.011
H -1.619 -2.625 -3.465 0.003 0.001 0.005
H -0.710 -1.184 0.834 0.001 0.001 0.002
H 0.580 -1.459 -0.323 0.004 0.000 -0.003